## Computed bond strengths of O=[N+]([O-])c1ccc(-c2ccccc2)cn1 (isolated molecules, 298.15 K, from a machine-learned potential, ±3 kJ/mol)

bond	radicals formed	bond dissociation enthalpy (kJ/mol)
C-C	O=[N+]([O-])c1cc[c]cn1 + [c]1ccccc1	501
C-H	O=[N+]([O-])c1[c]cc(-c2ccccc2)cn1 + [H]	481
C-H	O=[N+]([O-])c1ccc(-c2cc[c]cc2)cn1 + [H]	474
C-H	O=[N+]([O-])c1c[c]c(-c2ccccc2)cn1 + [H]	473
C-H	O=[N+]([O-])c1ccc(-c2c[c]ccc2)cn1 + [H]	473
C-H	O=[N+]([O-])c1ccc(-c2[c]cccc2)cn1 + [H]	472
C-H	O=[N+]([O-])c1ccc(-c2ccccc2)[c]n1 + [H]	452
C-N	O=[N+][O-] + [c]1ccc(-c2ccccc2)cn1	280